Reaction enthalpies from bond strengths, computed (isolated molecules, 298.15 K, bond dissociation enthalpies in kJ/mol, machine-learned potential, ±2 kJ/mol)

Nc1ccc(C(Cl)CO)cc1 + N → NCl + Nc1ccc(CCO)cc1; broken Cl-C in Nc1ccc(C(Cl)CO)cc1 313.1, N-H in N 448.6; formed Cl-N in NCl 256.4, C-H in Nc1ccc(CCO)cc1 373.2; ΔH 761.7 - 629.6 = 132.1 kJ/mol

Brc1nc2ccccc2[nH]1 + C → CBr + c1ccc2[nH]cnc2c1; broken Br-C in Brc1nc2ccccc2[nH]1 349.0, C-H in C 438.0; formed Br-C in CBr 293.5, C-H in c1ccc2[nH]cnc2c1 484.0; ΔH 787.0 - 777.5 = 9.5 kJ/mol

CN(CCl)C(=O)CS + O → OCCl + CNC(=O)CS; broken C-N in CN(CCl)C(=O)CS 375.8, O-H in O 496.4; formed C-O in OCCl 395.7, N-H in CNC(=O)CS 453.5; ΔH 872.2 - 849.2 = 23.0 kJ/mol

FC(F)CCl + CCl → C + FC(F)C(Cl)Cl; broken H-C in FC(F)CCl 414.8, C-Cl in CCl 349.7; formed H-C in C 438.0, C-Cl in FC(F)C(Cl)Cl 326.4; ΔH 764.5 - 764.4 = 0.1 kJ/mol